Bonds broken and formed, calculated (isolated molecules, 298.15 K, bond dissociation enthalpies in kJ/mol, ±3 kJ/mol)

Nc1cccc(NC(=O)CCc2ccccc2)c1 + Cl -> ClCc1ccccc1 + CC(=O)Nc1cccc(N)c1: ΔH 37.0 kJ/mol
  broken: C-C in Nc1cccc(NC(=O)CCc2ccccc2)c1 314.9, Cl-H in Cl 431.1
  formed: C-Cl in ClCc1ccccc1 299.6, C-H in CC(=O)Nc1cccc(N)c1 409.4

CC(C)(C)C(C=O)C=CCc1ccccc1 + S -> SC=CCc1ccccc1 + CC(C)(C)CC=O: ΔH 15.9 kJ/mol
  broken: C-C in CC(C)(C)C(C=O)C=CCc1ccccc1 381.9, S-H in S 380.5
  formed: C-S in SC=CCc1ccccc1 364.7, C-H in CC(C)(C)CC=O 381.8

CC(O)=S + N -> NO + CC=S: ΔH 237.0 kJ/mol
  broken: O-C in CC(O)=S 437.4, N-H in N 448.6
  formed: O-N in NO 265.9, C-H in CC=S 383.1

CC(=O)OC1CCCC1C(=O)O + N -> CC(=O)ON + O=C(O)C1CCCC1: ΔH 179.6 kJ/mol
  broken: O-C in CC(=O)OC1CCCC1C(=O)O 375.4, N-H in N 448.6
  formed: O-N in CC(=O)ON 238.4, C-H in O=C(O)C1CCCC1 406.0